Effects of one substituent (calculated, isolated molecules, 298.15 K, machine-learned potential, ±2 kJ/mol):

Bond dissociation enthalpy

substituent,molecule,product,bond dissociation enthalpy (kJ/mol)
isopropyl,CC(=O)CCC(C)C(C)C,[CH2]C(CCC(C)=O)C(C)C + [H],421
bromo,CC(=O)CCC(C)Br,[CH2]C(Br)CCC(C)=O + [H],422
aminomethyl,CC(=O)CCC(C)CN,[CH2]C(CN)CCC(C)=O + [H],423
ethyl,CCC(C)CCC(C)=O,[CH2]C(CC)CCC(C)=O + [H],424
H,CCCCC(C)=O,[CH2]CCCC(C)=O + [H],424
acetyl,CC(=O)CCC(C)C(C)=O,[CH2]C(CCC(C)=O)C(C)=O + [H],424
benzyl,CC(=O)CCC(C)Cc1ccccc1,[CH2]C(CCC(C)=O)Cc1ccccc1 + [H],425
methyl,CC(=O)CCC(C)C,[CH2]C(C)CCC(C)=O + [H],425
chloro,CC(=O)CCC(C)Cl,[CH2]C(Cl)CCC(C)=O + [H],426
amino,CC(=O)CCC(C)N,[CH2]C(N)CCC(C)=O + [H],426
formyl,CC(=O)CCC(C)C=O,[CH2]C(C=O)CCC(C)=O + [H],426
hydroxy,CC(=O)CCC(C)O,[CH2]C(O)CCC(C)=O + [H],426
methoxy,COC(C)CCC(C)=O,[CH2]C(CCC(C)=O)OC + [H],427
vinyl,C=CC(C)CCC(C)=O,[CH2]C(C=C)CCC(C)=O + [H],427
carbamoyl,CC(=O)CCC(C)C(N)=O,[CH2]C(CCC(C)=O)C(N)=O + [H],428
carboxy,CC(=O)CCC(C)C(=O)O,[CH2]C(CCC(C)=O)C(=O)O + [H],428
sulfooxy,CC(=O)CCC(C)OS(=O)(=O)O,[CH2]C(CCC(C)=O)OS(=O)(=O)O + [H],429
acetoxy,CC(=O)CCC(C)OC(C)=O,[CH2]C(CCC(C)=O)OC(C)=O + [H],431
cyano,CC(=O)CCC(C)C#N,[CH2]C(C#N)CCC(C)=O + [H],432
ethynyl,C#CC(C)CCC(C)=O,C#CC([CH2])CCC(C)=O + [H],433

Deprotonation enthalpy

substituent,molecule,product,deprotonation enthalpy (kJ/mol)
carboxy,O=C(O)CNS(=O)(=O)CO,O=C(O)C[N-]S(=O)(=O)CO,1358
methylsulfonyl,CS(=O)(=O)CNS(=O)(=O)CO,CS(=O)(=O)C[N-]S(=O)(=O)CO,1361
fluoro,O=S(=O)(CO)NCF,O=S(=O)(CO)[N-]CF,1390
carbamoyl,NC(=O)CNS(=O)(=O)CO,NC(=O)C[N-]S(=O)(=O)CO,1392
hydroxymethyl,O=S(=O)(CO)NCCO,O=S(=O)(CO)[N-]CCO,1398
mercapto,O=S(=O)(CO)NCS,O=S(=O)(CO)[N-]CS,1402
ethynyl,C#CCNS(=O)(=O)CO,C#CC[N-]S(=O)(=O)CO,1405
methylthio,CSCNS(=O)(=O)CO,CSC[N-]S(=O)(=O)CO,1407
formyl,O=CCNS(=O)(=O)CO,O=CC[N-]S(=O)(=O)CO,1407
hydroxy,O=S(=O)(CO)NCO,O=S(=O)(CO)[N-]CO,1414
phenyl,O=S(=O)(CO)NCc1ccccc1,O=S(=O)(CO)[N-]Cc1ccccc1,1415
amino,NCNS(=O)(=O)CO,NC[N-]S(=O)(=O)CO,1415
aminomethyl,NCCNS(=O)(=O)CO,NCC[N-]S(=O)(=O)CO,1419
methoxycarbonyl,COC(=O)CNS(=O)(=O)CO,COC(=O)C[N-]S(=O)(=O)CO,1420
tert-butyl,CC(C)(C)CNS(=O)(=O)CO,CC(C)(C)C[N-]S(=O)(=O)CO,1421
benzyl,O=S(=O)(CO)NCCc1ccccc1,O=S(=O)(CO)[N-]CCc1ccccc1,1421
cyclopropyl,O=S(=O)(CO)NCC1CC1,O=S(=O)(CO)[N-]CC1CC1,1421
isopropyl,CC(C)CNS(=O)(=O)CO,CC(C)C[N-]S(=O)(=O)CO,1424
methyl,CCNS(=O)(=O)CO,CC[N-]S(=O)(=O)CO,1429
H,CNS(=O)(=O)CO,C[N-]S(=O)(=O)CO,1431

Proton affinity

substituent,molecule,product,proton affinity (kJ/mol)
nitro,O=C(NC[N+](=O)[O-])NC[N+](=O)[O-],O=[N+]([O-])CNC(=[OH+])NC[N+](=O)[O-],825
bromo,O=C(NCBr)NC[N+](=O)[O-],O=[N+]([O-])CNC(=[OH+])NCBr,847
trifluoromethyl,O=C(NC[N+](=O)[O-])NCC(F)(F)F,O=[N+]([O-])CNC(=[OH+])NCC(F)(F)F,849
chloro,O=C(NCCl)NC[N+](=O)[O-],O=[N+]([O-])CNC(=[OH+])NCCl,856
methylsulfonyl,CS(=O)(=O)CNC(=O)NC[N+](=O)[O-],CS(=O)(=O)CNC(=[OH+])NC[N+](=O)[O-],859
mercapto,O=C(NCS)NC[N+](=O)[O-],O=[N+]([O-])CNC(=[OH+])NCS,859
acetoxy,CC(=O)OCNC(=O)NC[N+](=O)[O-],CC(=O)OCNC(=[OH+])NC[N+](=O)[O-],861
formyl,O=CCNC(=O)NC[N+](=O)[O-],O=CCNC(=[OH+])NC[N+](=O)[O-],867
carboxy,O=C(O)CNC(=O)NC[N+](=O)[O-],O=C(O)CNC(=[OH+])NC[N+](=O)[O-],869
methoxy,COCNC(=O)NC[N+](=O)[O-],COCNC(=[OH+])NC[N+](=O)[O-],870
methylthio,CSCNC(=O)NC[N+](=O)[O-],CSCNC(=[OH+])NC[N+](=O)[O-],878
tert-butyl,CC(C)(C)CNC(=O)NC[N+](=O)[O-],CC(C)(C)CNC(=[OH+])NC[N+](=O)[O-],881
cyclopropyl,O=C(NCC1CC1)NC[N+](=O)[O-],O=[N+]([O-])CNC(=[OH+])NCC1CC1,883
isopropyl,CC(C)CNC(=O)NC[N+](=O)[O-],CC(C)CNC(=[OH+])NC[N+](=O)[O-],884
vinyl,C=CCNC(=O)NC[N+](=O)[O-],C=CCNC(=[OH+])NC[N+](=O)[O-],886
amino,NCNC(=O)NC[N+](=O)[O-],NCNC(=[OH+])NC[N+](=O)[O-],903
carbamoyl,NC(=O)CNC(=O)NC[N+](=O)[O-],NC(=O)CNC(=[OH+])NC[N+](=O)[O-],905
hydroxymethyl,O=C(NCCO)NC[N+](=O)[O-],O=[N+]([O-])CNC(=[OH+])NCCO,905
acetamido,CC(=O)NCNC(=O)NC[N+](=O)[O-],CC(=O)NCNC(=[OH+])NC[N+](=O)[O-],910
benzyl,O=C(NCCc1ccccc1)NC[N+](=O)[O-],O=[N+]([O-])CNC(=[OH+])NCCc1ccccc1,911